**Calculated isomers (isolated molecules, 298.15 K)**

C6H6BrNO2 (±0.02 eV):

| isomer | ΔH relative to the lowest isomer listed (eV) |
| --- | --- |
| N#CC[C@H]1C(=O)OC[C@H]1Br | 0.000 |
| C=C[C@H](C#N)OC(=O)CBr | 1.034 |
| O/N=C(\Br)Cc1ccco1 | 2.236 |

C7H7ClO2 (±0.009 eV):

| isomer | ΔH relative to the lowest isomer listed (eV) |
| --- | --- |
| C=C/C=C(\Cl)C(=O)C(C)=O | 0.000 |
| C=C/C=C(/Cl)C(=O)C(C)=O | 0.150 |